Computed positions (bohr), a molecule relaxed and distorted. Atoms in the order of the SMILES, hydrogens last

O=CCCC(F)F

0.1029 hartree higher:
O1: at (0.227, -3.896, 1.119)
C2: at (1.296, -2.900, -0.803)
C3: at (0.563, -0.100, -1.931)
C4: at (-1.375, 0.911, -0.073)
C5: at (-0.582, 1.691, 2.044)
F6: at (-2.423, 3.076, 3.409)
F7: at (1.542, 3.037, 2.214)
H8: at (2.711, -3.917, -1.941)
H9: at (2.683, 0.682, -1.880)
H10: at (0.054, -0.593, -3.937)
H11: at (-2.912, -0.277, -0.257)
H12: at (-1.886, 2.650, -1.233)
H13: at (-0.038, 0.053, 3.389)

Relaxed:
O1: at (0.279, -3.975, 0.929)
C2: at (1.313, -3.008, -0.862)
C3: at (0.715, -0.410, -1.835)
C4: at (-1.349, 0.946, -0.371)
C5: at (-0.546, 1.667, 2.260)
F6: at (-2.399, 3.057, 3.368)
F7: at (1.550, 3.172, 2.149)
H8: at (2.797, -4.037, -1.906)
H9: at (2.469, 0.682, -1.841)
H10: at (0.184, -0.615, -3.820)
H11: at (-3.020, -0.244, -0.212)
H12: at (-1.878, 2.684, -1.340)
H13: at (-0.116, 0.076, 3.483)